# Reaction thermochemistry, computed (isolated molecules, 298.15 K, ±3 kJ/mol)

reaction	heat of reaction (kJ/mol)
CCC1CC(C)OC1=O + COC=O = CCC1CC(C(=O)OC)OC1=O + C	-17
CCC1CC(Cl)(C(=O)OC)OC1=O + Cl = CCC1CC(C(=O)OC)OC1=O + ClCl	120
CCC1CC(C(=O)O)OC1=O + CO = CCC1CC(C(=O)OC)OC1=O + O	-24
CC + COC(=O)C1CC(C)C(=O)O1 = CCC1CC(C(=O)OC)OC1=O + C	-12
CCC1CC(C(=O)OCCl)OC1=O + Cl = CCC1CC(C(=O)OC)OC1=O + ClCl	111
CC(Cl)C1CC(C(C)(C)C)C(=O)O1 + Cl = CCC1CC(C(C)(C)C)C(=O)O1 + ClCl	129
CC + CC1CC(C(C)(C)C)C(=O)O1 = CCC1CC(C(C)(C)C)C(=O)O1 + C	-12
CCC1CC(Cl)(C(C)(C)C)C(=O)O1 + Cl = CCC1CC(C(C)(C)C)C(=O)O1 + ClCl	117
CC + CCC1CC(C(C)C)C(=O)O1 = CCC1CC(C(C)(C)C)C(=O)O1 + C	-20
CCC1(Cl)CC(C(C)(C)C)OC1=O + Cl = CCC1CC(C(C)(C)C)OC1=O + ClCl	123
CC + CC1CC(C(C)(C)C)OC1=O = CCC1CC(C(C)(C)C)OC1=O + C	-12
CC(C)(C)C1CC(CCCl)C(=O)O1 + Cl = CCC1CC(C(C)(C)C)OC1=O + ClCl	121